# Calculated deprotonation enthalpies of SCC#CCCl (gas phase, 298.15 K, ±0.4 kcal/mol)

ion formed: atom | deprotonation enthalpy (kcal/mol)
- [S-]CC#CCCl: S | 345.1